**Interaction energies, computed (isolated molecules, molecules kept rigid in the shapes that they have in contact, zero with the same shapes far apart, ±0.004 eV)**

**C[C@@H](Br)[C@@H]1CO1 and CNC(C)=O (N-methylacetamide), Br···C**

| distance (Å) | energy (eV) |
| --- | --- |
| 3.15 | -0.187 |
| 3.35 | -0.286 |
| 3.55 | -0.310 |
| 3.75 | -0.296 |
| 3.95 | -0.266 |
| 4.25 | -0.214 |
| 4.55 | -0.167 |
| 5.05 | -0.107 |
| 5.55 | -0.069 |
| 6.55 | -0.030 |
| 7.55 | -0.015 |
| 9.55 | -0.005 |

**Cl[C@@H]1C[C@@H]1Cl and N (ammonia), Cl···N**

| distance (Å) | energy (eV) |
| --- | --- |
| 3.19 | -0.117 |
| 3.39 | -0.163 |
| 3.59 | -0.174 |
| 3.79 | -0.167 |
| 3.99 | -0.151 |
| 4.29 | -0.121 |
| 4.59 | -0.093 |
| 5.09 | -0.058 |
| 5.59 | -0.037 |
| 6.59 | -0.016 |
| 7.59 | -0.009 |
| 9.59 | -0.003 |